# Reaction energies (computed, isolated molecules, 298.15 K, machine-learned potential, ±0.7 kcal/mol)

reaction: type | reaction enthalpy (kcal/mol)
CN1CC([N+](=O)[O-])CC1=O + 3 [H][H] -> CN1CC(N)CC1=O + 2 O: reduction of the nitro group with hydrogen | -105.5
CN1CC([N+](=O)[O-])CC1=O + ClCl -> CN1C(=O)CC([N+](=O)[O-])C1Cl + Cl: chlorination of a saturated carbon | -32.0
CN1CC([N+](=O)[O-])CC1=O + ClCl -> CN1CC(Cl)([N+](=O)[O-])CC1=O + Cl: chlorination of a saturated carbon | -25.0
N#Cc1coc(C#N)n1 + O[N+](=O)[O-] -> N#Cc1nc(C#N)c([N+](=O)[O-])o1 + O: nitration of the aromatic ring with nitric acid | -14.7
N#Cc1coc(C#N)n1 + C -> C#N + Cc1coc(C#N)n1: exchange of groups with methane | 0.6
N#Cc1coc(C#N)n1 + ClCl -> N#Cc1nc(C#N)c(Cl)o1 + Cl: chlorination of the aromatic ring | -23.8
N#Cc1coc(C#N)n1 + O -> N#Cc1nc(C(N)=O)co1: addition of water to the C≡N bond | -25.4
N#Cc1coc(C#N)n1 + C -> C#N + Cc1nc(C#N)co1: exchange of groups with methane | -5.4
N#Cc1coc(C#N)n1 + O -> N#Cc1coc(C(N)=O)n1: addition of water to the C≡N bond | -26.6
O=C1CC(Cl)CCN1C1CC1 + O -> O=C1CC(O)CCN1C1CC1 + Cl: exchange of chlorine for hydroxyl | 4.6
O=C1CC(Cl)CCN1C1CC1 -> O=C1CC=CCN1C1CC1 + Cl: loss of hydrogen chloride | 14.9
O=C1CC(Cl)CCN1C1CC1 -> O=C1C=CCCN1C1CC1 + Cl: loss of hydrogen chloride | 13.2
O=C1CC(Cl)CCN1C1CC1 + ClCl -> O=C1CC(Cl)(Cl)CCN1C1CC1 + Cl: chlorination of a saturated carbon | -28.4
O=C1CC(Cl)CCN1C1CC1 + [H][H] -> CCCN1CCC(Cl)CC1=O: opening of the three-membered ring with hydrogen | -38.0
O=C1CC(Cl)CCN1C1CC1 + [H][H] -> CC(C)N1CCC(Cl)CC1=O: opening of the three-membered ring with hydrogen | -39.0
O=C1CC(Cl)CCN1C1CC1 + ClCl -> O=C1CC(Cl)CCN1C1(Cl)CC1 + Cl: chlorination of a saturated carbon | -30.3
N#Cc1ccc(NCC(=O)O)cc1 + CO -> COC(=O)CNc1ccc(C#N)cc1 + O: esterification with methanol | -5.4
N#Cc1ccc(NCC(=O)O)cc1 + O -> NC(=O)c1ccc(NCC(=O)O)cc1: addition of water to the C≡N bond | -16.9
N#Cc1ccc(NCC(=O)O)cc1 + C -> C#N + Cc1ccc(NCC(=O)O)cc1: exchange of groups with methane | 11.2
N#Cc1ccc(NCC(=O)O)cc1 + ClCl -> N#Cc1ccc(NCC(=O)O)c(Cl)c1 + Cl: chlorination of the aromatic ring | -29.2
N#Cc1ccc(NCC(=O)O)cc1 + ClCl -> N#Cc1ccc(NCC(=O)O)cc1Cl + Cl: chlorination of the aromatic ring | -27.5
N#Cc1ccc(NCC(=O)O)cc1 + O[N+](=O)[O-] -> N#Cc1ccc(NCC(=O)O)c([N+](=O)[O-])c1 + O: nitration of the aromatic ring with nitric acid | -28.9
N#Cc1ccc(NCC(=O)O)cc1 -> CNc1ccc(C#N)cc1 + O=C=O: loss of carbon dioxide | -6.2
N#Cc1ccc(NCC(=O)O)cc1 + ClCl -> N#Cc1ccc(NC(Cl)C(=O)O)cc1 + Cl: chlorination of a saturated carbon | -28.8